## Bond dissociation enthalpies, computed (isolated molecules, 298.15 K, machine-learned potential, ±0.5 kcal/mol)

### CC(=O)C1=CC(B(O)O)C1

{"bond": "C-H", "radicals_formed": "CC(=O)C1=C[C](B(O)O)C1 + hydrogen atom, [H]", "bond_dissociation_enthalpy_kcal_per_mol": 82.3}
{"bond": "C-C", "radicals_formed": "methyl radical, [CH3] + O=[C]C1=CC(B(O)O)C1", "bond_dissociation_enthalpy_kcal_per_mol": 85.1}
{"bond": "C-B", "radicals_formed": "CC(=O)C1=C[CH]C1 + O[B]O", "bond_dissociation_enthalpy_kcal_per_mol": 90.0}
{"bond": "C-H", "radicals_formed": "CC(=O)C1=CC(B(O)O)[CH]1 + hydrogen atom, [H]", "bond_dissociation_enthalpy_kcal_per_mol": 92.2}
{"bond": "C-H", "radicals_formed": "[CH2]C(=O)C1=CC(B(O)O)C1 + hydrogen atom, [H]", "bond_dissociation_enthalpy_kcal_per_mol": 96.2}
{"bond": "C-C", "radicals_formed": "acetyl radical, C[C]=O + OB(O)C1C=[C]C1", "bond_dissociation_enthalpy_kcal_per_mol": 97.6}
{"bond": "C-H", "radicals_formed": "CC(=O)C1=[C]C(B(O)O)C1 + hydrogen atom, [H]", "bond_dissociation_enthalpy_kcal_per_mol": 110.6}
{"bond": "O-H", "radicals_formed": "CC(=O)C1=CC(B([O])O)C1 + hydrogen atom, [H]", "bond_dissociation_enthalpy_kcal_per_mol": 114.5}
{"bond": "B-O", "radicals_formed": "CC(=O)C1=CC([B]O)C1 + hydroxyl radical, [OH]", "bond_dissociation_enthalpy_kcal_per_mol": 149.2}

### CC(=O)C1=CCC1

{"bond": "C-C", "radicals_formed": "methyl radical, [CH3] + O=[C]C1=CCC1", "bond_dissociation_enthalpy_kcal_per_mol": 85.1}
{"bond": "C-H", "radicals_formed": "CC(=O)C1=C[CH]C1 + hydrogen atom, [H]", "bond_dissociation_enthalpy_kcal_per_mol": 87.3}
{"bond": "C-H", "radicals_formed": "CC(=O)C1=CC[CH]1 + hydrogen atom, [H]", "bond_dissociation_enthalpy_kcal_per_mol": 93.1}
{"bond": "C-H", "radicals_formed": "[CH2]C(=O)C1=CCC1 + hydrogen atom, [H]", "bond_dissociation_enthalpy_kcal_per_mol": 96.3}
{"bond": "C-C", "radicals_formed": "acetyl radical, C[C]=O + [C]1=CCC1", "bond_dissociation_enthalpy_kcal_per_mol": 98.5}
{"bond": "C-H", "radicals_formed": "CC(=O)C1=[C]CC1 + hydrogen atom, [H]", "bond_dissociation_enthalpy_kcal_per_mol": 111.3}

### CC(=O)C1C=C(C2CC2)C1

{"bond": "C-C", "radicals_formed": "acetyl radical, C[C]=O + [CH]1C=C(C2CC2)C1", "bond_dissociation_enthalpy_kcal_per_mol": 73.6}
{"bond": "C-H", "radicals_formed": "CC(=O)[C]1C=C(C2CC2)C1 + hydrogen atom, [H]", "bond_dissociation_enthalpy_kcal_per_mol": 82.5}
{"bond": "C-C", "radicals_formed": "methyl radical, [CH3] + O=[C]C1C=C(C2CC2)C1", "bond_dissociation_enthalpy_kcal_per_mol": 84.2}
{"bond": "C-H", "radicals_formed": "CC(=O)C1[CH]C(C2CC2)=C1 + hydrogen atom, [H]", "bond_dissociation_enthalpy_kcal_per_mol": 90.9}
{"bond": "C-H", "radicals_formed": "CC(=O)C1C=C([C]2CC2)C1 + hydrogen atom, [H]", "bond_dissociation_enthalpy_kcal_per_mol": 95.1}
{"bond": "C-H", "radicals_formed": "[CH2]C(=O)C1C=C(C2CC2)C1 + hydrogen atom, [H]", "bond_dissociation_enthalpy_kcal_per_mol": 96.0}
{"bond": "C-H", "radicals_formed": "CC(=O)C1C=C(C2[CH]C2)C1 + hydrogen atom, [H]", "bond_dissociation_enthalpy_kcal_per_mol": 109.3}
{"bond": "C-H", "radicals_formed": "CC(=O)C1[C]=C(C2CC2)C1 + hydrogen atom, [H]", "bond_dissociation_enthalpy_kcal_per_mol": 111.9}
{"bond": "C-C", "radicals_formed": "CC(=O)C1C=[C]C1 + [CH]1CC1", "bond_dissociation_enthalpy_kcal_per_mol": 113.9}